Computed bond lengths and angles (gas phase, atoms numbered as in the SMILES, hydrogens last)

O=S(=O)(c1ccn[nH]1)[C@@H]1CC[C@H]2CCC[C@@]23SCCCCC[C@@H]13:

| bond | length (Å) |
| --- | --- |
| O1=S2 | 1.431 |
| S2=O3 | 1.439 |
| S2-C4 | 1.747 |
| C4:C5 | 1.379 |
| C5:C6 | 1.406 |
| C6:N7 | 1.334 |
| N7:N8 | 1.334 |
| S2-C9 | 1.795 |
| C9-C10 | 1.537 |
| C10-C11 | 1.529 |
| C11-C12 | 1.512 |
| C12-C13 | 1.528 |
| C13-C14 | 1.550 |
| C14-C15 | 1.540 |
| C15-C16 | 1.528 |
| C16-S17 | 1.845 |
| S17-C18 | 1.815 |
| C18-C19 | 1.521 |
| C19-C20 | 1.524 |
| C20-C21 | 1.535 |
| C21-C22 | 1.541 |
| C22-C23 | 1.536 |
| N8:C4 | 1.351 |
| C23-C9 | 1.547 |
| C16-C12 | 1.541 |
| C23-C16 | 1.534 |

| angle | value (degrees) |
| --- | --- |
| O1-S2-O3 | 120.7 |
| O1-S2-C4 | 107.4 |
| O1-S2-C9 | 109.7 |
| O3-S2-C4 | 105.3 |
| O3-S2-C9 | 108.2 |
| C4-S2-C9 | 104.3 |
| S2-C4-C5 | 132.8 |
| S2-C4-N8 | 120.2 |
| C5-C4-N8 | 107.0 |
| C4-C5-C6 | 103.8 |
| C5-C6-N7 | 111.9 |
| C6-N7-N8 | 104.5 |
| N7-N8-C4 | 112.7 |
| S2-C9-C10 | 108.7 |

O=S(=O)(c1ccn[nH]1)[C@@H]1CC[C@H]2CCC[C@@]23SCCCCC[C@H]13:

| bond | length (Å) |
| --- | --- |
| O1=S2 | 1.432 |
| S2=O3 | 1.440 |
| S2-C4 | 1.752 |
| C4:C5 | 1.380 |
| C5:C6 | 1.405 |
| C6:N7 | 1.335 |
| N7:N8 | 1.333 |
| S2-C9 | 1.813 |
| C9-C10 | 1.533 |
| C10-C11 | 1.535 |
| C11-C12 | 1.517 |
| C12-C13 | 1.524 |
| C13-C14 | 1.545 |
| C14-C15 | 1.545 |
| C15-C16 | 1.539 |
| C16-S17 | 1.848 |
| S17-C18 | 1.812 |
| C18-C19 | 1.532 |
| C19-C20 | 1.539 |
| C20-C21 | 1.534 |
| C21-C22 | 1.531 |
| C22-C23 | 1.528 |
| N8:C4 | 1.350 |
| C23-C9 | 1.547 |
| C16-C12 | 1.543 |
| C23-C16 | 1.554 |

| angle | value (degrees) |
| --- | --- |
| O1-S2-O3 | 120.1 |
| O1-S2-C4 | 108.1 |
| O1-S2-C9 | 106.9 |
| O3-S2-C4 | 104.1 |
| O3-S2-C9 | 112.6 |
| C4-S2-C9 | 103.7 |
| S2-C4-C5 | 133.5 |
| S2-C4-N8 | 119.6 |
| C5-C4-N8 | 106.9 |
| C4-C5-C6 | 103.9 |
| C5-C6-N7 | 111.9 |
| C6-N7-N8 | 104.5 |
| N7-N8-C4 | 112.8 |
| S2-C9-C10 | 111.4 |

O=S(=O)(c1ccnc(S)n1)[C@@H]1CCC[C@H](S)[C@@H](C(F)(F)F)C1:

| bond | length (Å) |
| --- | --- |
| O1=S2 | 1.435 |
| S2=O3 | 1.431 |
| S2-C4 | 1.792 |
| C4:C5 | 1.381 |
| C5:C6 | 1.393 |
| C6:N7 | 1.329 |
| N7:C8 | 1.338 |
| C8-S9 | 1.749 |
| C8:N10 | 1.335 |
| S2-C11 | 1.796 |
| C11-C12 | 1.529 |
| C12-C13 | 1.527 |
| C13-C14 | 1.527 |
| C14-C15 | 1.529 |
| C15-S16 | 1.827 |
| C15-C17 | 1.552 |
| C17-C18 | 1.513 |
| C18-F19 | 1.339 |
| C18-F20 | 1.343 |
| C18-F21 | 1.340 |
| C17-C22 | 1.531 |
| N10:C4 | 1.329 |
| C22-C11 | 1.545 |

| angle | value (degrees) |
| --- | --- |
| O1-S2-O3 | 120.4 |
| O1-S2-C4 | 106.1 |
| O1-S2-C11 | 107.6 |
| O3-S2-C4 | 107.8 |
| O3-S2-C11 | 109.2 |
| C4-S2-C11 | 104.7 |
| S2-C4-C5 | 120.1 |
| S2-C4-N10 | 115.6 |
| C5-C4-N10 | 124.2 |
| C4-C5-C6 | 115.0 |
| C5-C6-N7 | 122.8 |
| C6-N7-C8 | 116.3 |
| N7-C8-S9 | 114.8 |
| N7-C8-N10 | 126.4 |

O=S(=O)(c1ccncc1)[C@@H]1C[C@H]2CCCCC[C@@H]2N1:

| bond | length (Å) |
| --- | --- |
| O1=S2 | 1.434 |
| S2=O3 | 1.436 |
| S2-C4 | 1.769 |
| C4:C5 | 1.388 |
| C5:C6 | 1.391 |
| C6:N7 | 1.335 |
| N7:C8 | 1.336 |
| C8:C9 | 1.391 |
| S2-C10 | 1.809 |
| C10-C11 | 1.529 |
| C11-C12 | 1.532 |
| C12-C13 | 1.529 |
| C13-C14 | 1.531 |
| C14-C15 | 1.530 |
| C15-C16 | 1.528 |
| C16-C17 | 1.523 |
| C17-C18 | 1.522 |
| C18-N19 | 1.467 |
| C9:C4 | 1.388 |
| N19-C10 | 1.439 |
| C18-C12 | 1.530 |

| angle | value (degrees) |
| --- | --- |
| O1-S2-O3 | 120.8 |
| O1-S2-C4 | 108.0 |
| O1-S2-C10 | 107.3 |
| O3-S2-C4 | 107.9 |
| O3-S2-C10 | 107.7 |
| C4-S2-C10 | 103.9 |
| S2-C4-C5 | 119.8 |
| S2-C4-C9 | 120.2 |
| C5-C4-C9 | 119.9 |
| C4-C5-C6 | 117.6 |
| C5-C6-N7 | 123.6 |
| C6-N7-C8 | 117.5 |
| N7-C8-C9 | 123.8 |
| C8-C9-C4 | 117.5 |